## Isomers (computed, isolated molecules, 298.15 K)

### C8H9FOS (±0.02 eV)

isomer: relative enthalpy (eV)
- CC(=O)Cc1ccc(CF)s1: 0.000
- O=C[C@@H](CF)Cc1cccs1: 0.274
- O/C(=C\CF)Cc1cccs1: 0.439
- FCCO/C=C/c1cccs1: 0.916
- F[C@@H](Cc1cccs1)[C@@H]1CO1: 1.130

### C9H8N4O (±0.03 eV)

- O=C(Nc1nnc[nH]1)c1ccccc1: 0.000
- O=C(Nc1nc[nH]n1)c1ccccc1: 0.063
- CC(=O)Nc1ccc2ccnnc2n1: 0.504
- O=C(Cn1ncnn1)c1ccccc1: 1.627
- c1cncc(COc2nccnn2)c1: 1.833

### C8H15NO2 (±0.02 eV)

- NC[C@@H]1CCCC[C@H]1C(=O)O: 0.000
- CC[C@@H]1CCC[C@H](C(=O)O)N1: 0.179
- CC(=O)CC[C@@H](CN)C(C)=O: 0.869
- C=C(C)C[C@@H](CN)OC(C)=O: 0.980
- COC(=O)C/N=C/C(C)(C)C: 1.124
- CC(C)CC(=O)/N=C/CCO: 1.167
- C=CCOC(=O)[C@@H](N)C(C)C: 1.211
- CCCOC(=O)[C@@H](N)C1CC1: 1.483
- C1CC[C@@H]2OCNC[C@H]2OC1: 1.625
- C=C(C)COC(=N)CCCO: 1.789
- CC(=O)C/C=C/N(C)CCO: 1.963
- C1COC[C@@H]2CNC[C@@H]2OC1: 2.222

### C10H17N (±0.009 eV)

- C1C[C@@H]2C[C@@H]3CC[C@@H]3[C@H]2CN1: 0.000
- C1C[C@@H]2C[C@@H]3CC[C@@H]3[C@@H]2CN1: 0.092
- C1C[C@@H]2C[C@@H]3CC[C@H]3[C@@H]2CN1: 0.892
- C1C[C@@H]2C[C@@H]3CC[C@H]3[C@H]2CN1: 1.250